# Effects of one substituent (computed, gas phase, 298.15 K, from a machine-learned potential, ±0.5 kcal/mol)

## Bond dissociation enthalpy

| substituent | molecule | product | bond dissociation enthalpy (kcal/mol) |
| --- | --- | --- | --- |
| dimethylamino | CN(C)c1cccc(CO)c1 | CN(C)c1[c]c(CO)ccc1 + [H] | 111.5 |
| H | OCc1ccccc1 (benzyl alcohol) | OCc1[c]cccc1 + [H] | 112.6 |
| cyclobutyl | OCc1cccc(C2CCC2)c1 | OCc1[c]c(C2CCC2)ccc1 + [H] | 112.7 |
| methoxy | COc1cccc(CO)c1 | COc1[c]c(CO)ccc1 + [H] | 113.3 |
| acetamido | CC(=O)Nc1cccc(CO)c1 | CC(=O)Nc1[c]c(CO)ccc1 + [H] | 113.4 |
| formyl | O=Cc1cccc(CO)c1 | O=Cc1[c]c(CO)ccc1 + [H] | 113.5 |
| ethynyl | C#Cc1cccc(CO)c1 | C#Cc1[c]c(CO)ccc1 + [H] | 114.0 |
| methoxycarbonyl | COC(=O)c1cccc(CO)c1 | COC(=O)c1[c]c(CO)ccc1 + [H] | 114.1 |
| cyano | N#Cc1cccc(CO)c1 | N#Cc1[c]c(CO)ccc1 + [H] | 114.3 |
| nitro | O=[N+]([O-])c1cccc(CO)c1 | O=[N+]([O-])c1[c]c(CO)ccc1 + [H] | 115.4 |

## Deprotonation enthalpy

| substituent | molecule | product | deprotonation enthalpy (kcal/mol) |
| --- | --- | --- | --- |
| methylsulfonyl | CS(=O)(=O)CNC(=O)OCC(N)=O | CS(=O)(=O)C[N-]C(=O)OCC(N)=O | 330.8 |
| acetyl | CC(=O)CNC(=O)OCC(N)=O | CC(=O)C[N-]C(=O)OCC(N)=O | 342.2 |
| hydroxy | NC(=O)COC(=O)NCO | NC(=O)COC(=O)[N-]CO | 342.7 |
| methylthio | CSCNC(=O)OCC(N)=O | CSC[N-]C(=O)OCC(N)=O | 342.9 |
| acetoxy | CC(=O)OCNC(=O)OCC(N)=O | CC(=O)OC[N-]C(=O)OCC(N)=O | 343.4 |
| methoxycarbonyl | COC(=O)CNC(=O)OCC(N)=O | COC(=O)C[N-]C(=O)OCC(N)=O | 345.9 |
| amino | NCNC(=O)OCC(N)=O | NC[N-]C(=O)OCC(N)=O | 346.4 |
| vinyl | C=CCNC(=O)OCC(N)=O | C=CC[N-]C(=O)OCC(N)=O | 347.3 |
| isopropyl | CC(C)CNC(=O)OCC(N)=O | CC(C)C[N-]C(=O)OCC(N)=O | 348.1 |
| cyclopropyl | NC(=O)COC(=O)NCC1CC1 | NC(=O)COC(=O)[N-]CC1CC1 | 348.5 |
| methyl | CCNC(=O)OCC(N)=O | CC[N-]C(=O)OCC(N)=O | 349.0 |
| H | CNC(=O)OCC(N)=O | C[N-]C(=O)OCC(N)=O | 349.5 |

## Hydrolysis of the C(=O)-O bond with O

| substituent | molecule | product | reaction enthalpy (kcal/mol) |
| --- | --- | --- | --- |
| nitro | C=Cc1cccc(C(=O)OC[N+](=O)[O-])c1 | C=Cc1cccc(C(=O)O)c1 + O=[N+]([O-])CO | 0.0 |
| methylsulfonyl | C=Cc1cccc(C(=O)OCS(C)(=O)=O)c1 | C=Cc1cccc(C(=O)O)c1 + CS(=O)(=O)CO | 0.0 |
| acetyl | C=Cc1cccc(C(=O)OCC(C)=O)c1 | C=Cc1cccc(C(=O)O)c1 + CC(=O)CO | 0.6 |
| bromo | C=Cc1cccc(C(=O)OCBr)c1 | C=Cc1cccc(C(=O)O)c1 + OCBr | 0.8 |
| carbamoyl | C=Cc1cccc(C(=O)OCC(N)=O)c1 | C=Cc1cccc(C(=O)O)c1 + NC(=O)CO | 1.5 |
| methylthio | C=Cc1cccc(C(=O)OCSC)c1 | C=Cc1cccc(C(=O)O)c1 + CSCO | 2.1 |
| cyano | C=Cc1cccc(C(=O)OCC#N)c1 | C=Cc1cccc(C(=O)O)c1 + N#CCO | 2.5 |
| aminomethyl | C=Cc1cccc(C(=O)OCCN)c1 | C=Cc1cccc(C(=O)O)c1 + NCCO | 2.8 |
| acetamido | C=Cc1cccc(C(=O)OCNC(C)=O)c1 | C=Cc1cccc(C(=O)O)c1 + CC(=O)NCO | 3.0 |
| hydroxy | C=Cc1cccc(C(=O)OCO)c1 | C=Cc1cccc(C(=O)O)c1 + OCO | 3.6 |
| vinyl | C=CCOC(=O)c1cccc(C=C)c1 | C=CCO + C=Cc1cccc(C(=O)O)c1 | 3.9 |
| amino | C=Cc1cccc(C(=O)OCN)c1 | C=Cc1cccc(C(=O)O)c1 + NCO | 4.0 |